Geometry and vibrations (computed, isolated molecules, Å, at the energy minimum)

CC(C)(CN)[C@H]1CC[C@H](CCl)[C@@H](CCO)C1, C13H26ClNO

Vibrational wavenumbers, cm⁻¹: 21, 42, 54, 80, 89, 104, 128, 146, 162, 198, 212, 229, 233, 262, 267, 280, 285, 300, 316, 352, 362, 389, 409, 426, 456, 482, 506, 548, 565, 625, 705, 770, 788, 812, 846, 851, 881, 890, 929, 940, 950, 962, 974, 1000, 1021, 1041, 1047, 1069, 1086, 1091, 1093, 1098, 1110, 1118, 1132, 1151, 1166, 1182, 1222, 1233, 1251, 1265, 1269, 1276, 1295, 1309, 1327, 1332, 1340, 1344, 1347, 1350, 1376, 1387, 1390, 1397, 1402, 1407, 1409, 1415, 1431, 1436, 1484, 1486, 1493, 1494, 1500, 1501, 1502, 1514, 1516, 1524, 1529, 1661, 2972, 2972, 3002, 3005, 3014, 3016, 3022, 3024, 3024, 3030, 3033, 3060, 3068, 3073, 3087, 3090, 3094, 3100, 3104, 3115, 3118, 3118, 3150, 3508, 3590, 3840
Zero-point energy: 1004 kJ/mol
Entropy at 298.15 K (vibrations below 60 cm^-1 counted as 60): 577.2 J/(mol K)
Rotational constants (GHz): 0.553, 0.284, 0.221

42
CC(C)(CN)[C@H]1CC[C@H](CCl)[C@@H](CCO)C1 C13H26ClNO
C 0.2240 3.0366 -0.5639
C 1.2651 1.9249 -0.4349
C 2.4769 2.4755 0.3236
C 1.7163 1.5639 -1.8579
N 2.6462 0.4362 -1.8819
C 0.7132 0.6792 0.3014
C 0.2361 0.9734 1.7234
C -0.2012 -0.3033 2.4297
C -1.3011 -1.0228 1.6576
C -1.8207 -2.2278 2.4234
Cl -0.6255 -3.5632 2.5141
C -0.8439 -1.3340 0.2287
C -1.9281 -2.0575 -0.5685
C -1.5294 -2.3870 -1.9971
O -2.5031 -3.1873 -2.6519
C -0.3914 -0.0471 -0.4664
H -0.6577 2.7015 -1.1107
H 0.6474 3.8846 -1.1054
H -0.0962 3.3984 0.4123
H 2.1858 2.9219 1.2731
H 2.9718 3.2511 -0.2641
H 3.2033 1.6895 0.5378
H 2.1320 2.4744 -2.3088
H 0.8476 1.2904 -2.4576
H 2.8192 0.1487 -2.8353
H 3.5423 0.7099 -1.5007
H 1.5511 -0.0219 0.3729
H 1.0233 1.4534 2.3047
H -0.6092 1.6679 1.6945
H 0.6537 -0.9764 2.5374
H -0.5537 -0.0724 3.4382
H -2.1637 -0.3445 1.5856
H -2.0468 -1.9591 3.4521
H -2.7087 -2.6531 1.9669
H 0.0252 -1.9973 0.2986
H -2.8467 -1.4631 -0.5834
H -2.1658 -3.0037 -0.0737
H -1.4492 -1.4870 -2.6020
H -0.5517 -2.8810 -2.0041
H -2.5990 -4.0009 -2.1534
H -1.2614 0.6079 -0.5939
H -0.0265 -0.2991 -1.4605

CC(C)(CN)[C@H]1CC[C@H]2[C@H](C(F)F)CCC[C@@]2(NN)C1, C15H29F2N3

Vibrational wavenumbers, cm⁻¹: 40, 48, 69, 88, 95, 114, 137, 146, 169, 191, 215, 228, 234, 247, 254, 272, 283, 304, 310, 326, 344, 352, 359, 373, 379, 414, 424, 461, 476, 500, 519, 546, 556, 566, 603, 624, 708, 753, 769, 794, 813, 837, 854, 857, 886, 904, 924, 926, 932, 952, 954, 963, 982, 1011, 1018, 1022, 1031, 1050, 1062, 1086, 1093, 1094, 1113, 1124, 1134, 1144, 1157, 1163, 1170, 1181, 1203, 1218, 1229, 1246, 1258, 1269, 1282, 1289, 1301, 1307, 1317, 1322, 1341, 1350, 1356, 1362, 1368, 1380, 1387, 1390, 1394, 1401, 1403, 1409, 1413, 1417, 1432, 1441, 1490, 1492, 1494, 1496, 1499, 1506, 1510, 1515, 1515, 1520, 1526, 1534, 1660, 1680, 2965, 2972, 3018, 3022, 3025, 3027, 3030, 3035, 3045, 3048, 3050, 3056, 3068, 3072, 3077, 3079, 3088, 3096, 3098, 3102, 3104, 3106, 3107, 3112, 3456, 3501, 3552, 3576, 3582
Zero-point energy: 1165 kJ/mol
Entropy at 298.15 K (vibrations below 60 cm^-1 counted as 60): 603.6 J/(mol K)
Rotational constants (GHz): 0.468, 0.245, 0.198

49
CC(C)(CN)[C@H]1CC[C@H]2[C@H](C(F)F)CCC[C@@]2(NN)C1 C15H29F2N3
C -0.2274 -2.0440 3.1942
C 0.7119 -1.6261 2.0619
C 1.4945 -2.8704 1.6303
C 1.7422 -0.6230 2.5956
N 1.1617 0.6608 2.9923
C -0.0950 -1.1067 0.8408
C -1.2800 -0.1869 1.1497
C -2.0541 0.1040 -0.1309
C -1.2132 0.7447 -1.2415
C -0.8321 2.2171 -1.0309
C -1.9565 3.0381 -0.4538
F -1.5880 4.3485 -0.3778
F -3.0584 2.9894 -1.2568
C -0.3474 2.8204 -2.3639
C 0.3082 1.7572 -3.2519
C 1.0501 0.7503 -2.3894
C 0.0791 -0.0613 -1.5109
N -0.3559 -1.2432 -2.2813
N 0.5713 -2.3108 -2.4288
C 0.7824 -0.3927 -0.1841
H -0.7594 -1.1994 3.6303
H 0.3393 -2.5340 3.9879
H -0.9766 -2.7500 2.8322
H 2.1845 -2.6519 0.8143
H 2.0825 -3.2645 2.4605
H 0.8136 -3.6549 1.2984
H 2.2808 -1.1177 3.4145
H 2.4786 -0.4215 1.8164
H 1.8983 1.2931 3.2762
H 0.5689 0.5404 3.8035
H -0.5151 -2.0080 0.3713
H -1.9570 -0.6514 1.8671
H -0.9077 0.7342 1.6015
H -2.9276 0.7232 0.0768
H -2.4642 -0.8391 -0.5052
H -1.8093 0.7046 -2.1573
H -0.0320 2.2776 -0.2876
H -2.2639 2.7313 0.5444
H -1.1931 3.2715 -2.8840
H 0.3608 3.6221 -2.1554
H -0.4442 1.2288 -3.8389
H 0.9840 2.2334 -3.9622
H 1.6331 0.0583 -2.9992
H 1.7651 1.2805 -1.7538
H -1.1762 -1.6462 -1.8526
H 1.1721 -2.1017 -3.2129
H 1.1589 -2.4192 -1.6082
H 1.1161 0.5480 0.2603
H 1.6963 -0.9528 -0.4014

CC(C)(CN)[C@H]1CCC[C@H]2CCCCC[C@@H]2C1, C16H31N

Vibrational wavenumbers, cm⁻¹: 18, 42, 82, 97, 119, 180, 191, 201, 207, 240, 256, 261, 263, 276, 284, 315, 332, 341, 368, 374, 387, 410, 422, 446, 492, 512, 525, 552, 584, 620, 735, 749, 795, 803, 807, 824, 852, 859, 884, 890, 914, 918, 935, 952, 963, 976, 981, 1006, 1018, 1023, 1041, 1050, 1072, 1082, 1100, 1114, 1121, 1129, 1132, 1153, 1160, 1170, 1197, 1225, 1229, 1232, 1249, 1256, 1266, 1278, 1290, 1302, 1316, 1321, 1329, 1335, 1356, 1363, 1372, 1378, 1381, 1385, 1388, 1393, 1393, 1398, 1400, 1402, 1404, 1412, 1419, 1420, 1482, 1485, 1487, 1491, 1493, 1496, 1499, 1502, 1507, 1509, 1510, 1512, 1517, 1523, 1662, 2991, 2991, 3007, 3008, 3012, 3017, 3020, 3022, 3024, 3026, 3027, 3030, 3034, 3037, 3048, 3050, 3055, 3062, 3064, 3069, 3073, 3075, 3078, 3091, 3093, 3096, 3100, 3106, 3121, 3507, 3594
Zero-point energy: 1190 kJ/mol
Entropy at 298.15 K (vibrations below 60 cm^-1 counted as 60): 547.6 J/(mol K)
Rotational constants (GHz): 0.806, 0.278, 0.249

48
CC(C)(CN)[C@H]1CCC[C@H]2CCCCC[C@@H]2C1 C16H31N
C 2.4883 -1.5508 0.6464
C 2.1497 -0.4301 1.6283
C 3.4107 0.4043 1.8772
C 1.7567 -1.0901 2.9689
N 1.3376 -0.2201 4.0599
C 1.0019 0.4662 1.0894
C 1.3768 1.1944 -0.2063
C 0.4878 2.4069 -0.4902
C -0.9993 2.1734 -0.2414
C -1.5877 0.9387 -0.9284
C -1.4305 1.0467 -2.4493
C -2.3541 0.1560 -3.2750
C -2.3534 -1.3304 -2.9208
C -2.9933 -1.6232 -1.5621
C -2.0564 -1.5114 -0.3563
C -1.0045 -0.3975 -0.4096
C -0.3405 -0.3127 0.9697
H 1.6198 -2.1748 0.4297
H 3.2638 -2.1967 1.0623
H 2.8618 -1.1511 -0.2967
H 3.1889 1.3049 2.4532
H 4.1437 -0.1825 2.4339
H 3.8853 0.7151 0.9487
H 0.9620 -1.8186 2.8102
H 2.6212 -1.6615 3.3152
H 0.4937 0.2801 3.8158
H 2.0443 0.4746 4.2606
H 0.8658 1.2501 1.8436
H 2.4069 1.5439 -0.1522
H 1.3403 0.5018 -1.0475
H 0.6456 2.7302 -1.5214
H 0.8113 3.2370 0.1434
H -1.5546 3.0519 -0.5802
H -1.1767 2.1039 0.8337
H -2.6597 0.9453 -0.6961
H -0.3905 0.8221 -2.7065
H -1.6023 2.0837 -2.7523
H -3.3803 0.5224 -3.1735
H -2.0896 0.2739 -4.3284
H -2.9170 -1.8569 -3.6931
H -1.3362 -1.7315 -2.9584
H -3.4133 -2.6304 -1.5664
H -3.8432 -0.9477 -1.4373
H -1.5232 -2.4584 -0.2327
H -2.6605 -1.3840 0.5474
H -0.2407 -0.7219 -1.1213
H -0.1859 -1.3427 1.2915
H -1.0704 0.0975 1.6741

CC(C)(CN)[C@H]1CCC[C@@H]2CCCCC[C@H]2C1, C16H31N

Vibrational wavenumbers, cm⁻¹: 45, 50, 78, 109, 130, 156, 181, 195, 200, 214, 230, 244, 260, 275, 287, 312, 330, 342, 361, 372, 377, 403, 424, 457, 474, 497, 511, 529, 551, 600, 723, 747, 782, 815, 823, 846, 855, 882, 890, 909, 921, 939, 944, 953, 969, 979, 994, 1004, 1035, 1039, 1046, 1064, 1086, 1089, 1099, 1102, 1112, 1130, 1138, 1153, 1162, 1168, 1193, 1226, 1230, 1239, 1249, 1255, 1267, 1285, 1295, 1300, 1309, 1321, 1330, 1334, 1353, 1358, 1363, 1373, 1377, 1388, 1392, 1397, 1398, 1400, 1402, 1404, 1410, 1413, 1421, 1430, 1481, 1484, 1486, 1490, 1492, 1494, 1499, 1500, 1503, 1509, 1510, 1515, 1519, 1522, 1660, 2982, 2991, 2991, 3005, 3006, 3010, 3011, 3017, 3018, 3021, 3024, 3025, 3030, 3033, 3035, 3046, 3048, 3056, 3059, 3060, 3063, 3069, 3072, 3077, 3084, 3099, 3104, 3114, 3128, 3507, 3591
Zero-point energy: 1189 kJ/mol
Entropy at 298.15 K (vibrations below 60 cm^-1 counted as 60): 552.1 J/(mol K)
Rotational constants (GHz): 0.793, 0.267, 0.242

48
CC(C)(CN)[C@H]1CCC[C@@H]2CCCCC[C@H]2C1 C16H31N
C 0.1128 2.2185 -2.8840
C 0.9720 1.0672 -2.3621
C 0.6435 -0.2037 -3.1468
C 2.4388 1.4299 -2.6365
N 3.3678 0.4003 -2.1703
C 0.7513 0.8231 -0.8456
C 1.3185 1.9457 0.0298
C 0.9077 1.8332 1.4980
C 0.9549 0.4021 2.0270
C -0.3508 -0.4005 1.9170
C -0.0830 -1.7316 2.6416
C -1.0862 -2.8711 2.4828
C -2.5536 -2.4575 2.5389
C -3.0740 -2.0244 1.1742
C -2.5011 -0.7259 0.6185
C -0.9721 -0.5792 0.5115
C -0.7175 0.5593 -0.4899
H -0.9488 2.0222 -2.7370
H 0.3535 3.1621 -2.3934
H 0.2781 2.3514 -3.9546
H 1.2876 -1.0226 -2.8318
H -0.3958 -0.5049 -3.0212
H 0.8091 -0.0360 -4.2127
H 2.6479 2.4209 -2.2175
H 2.5610 1.5144 -3.7184
H 4.2854 0.5566 -2.5639
H 3.4762 0.4461 -1.1656
H 1.3054 -0.0938 -0.6179
H 0.9985 2.9165 -0.3563
H 2.4105 1.9409 -0.0231
H 1.5708 2.4662 2.0902
H -0.0975 2.2347 1.6437
H 1.2071 0.4222 3.0902
H 1.7693 -0.1461 1.5430
H -1.0891 0.1618 2.5017
H 0.8962 -2.0981 2.3183
H 0.0214 -1.5025 3.7057
H -0.8759 -3.6049 3.2632
H -0.9146 -3.3871 1.5345
H -2.6966 -1.6594 3.2740
H -3.1528 -3.3033 2.8809
H -2.8723 -2.8341 0.4661
H -4.1607 -1.9182 1.2153
H -2.8669 0.1138 1.2197
H -2.9267 -0.5876 -0.3789
H -0.5534 -1.4881 0.0598
H -1.1881 1.4789 -0.1267
H -1.2680 0.2922 -1.3914

CC(C)(CN)[C@H]1CCCc2c(C(F)F)c[nH]c21, C13H20F2N2

Vibrational wavenumbers, cm⁻¹: 38, 52, 72, 87, 115, 138, 175, 202, 210, 236, 266, 279, 298, 303, 321, 343, 346, 378, 398, 425, 449, 468, 486, 533, 549, 582, 624, 685, 686, 757, 767, 782, 820, 858, 880, 896, 899, 914, 940, 953, 956, 1002, 1020, 1025, 1053, 1074, 1087, 1089, 1105, 1111, 1137, 1142, 1171, 1212, 1214, 1224, 1253, 1270, 1278, 1285, 1323, 1344, 1360, 1367, 1370, 1378, 1382, 1386, 1403, 1414, 1430, 1438, 1466, 1486, 1490, 1493, 1500, 1505, 1506, 1519, 1524, 1536, 1581, 1639, 1654, 2968, 3002, 3019, 3022, 3026, 3029, 3031, 3070, 3079, 3086, 3095, 3095, 3100, 3101, 3122, 3136, 3254, 3360, 3497, 3577
Zero-point energy: 844 kJ/mol
Entropy at 298.15 K (vibrations below 60 cm^-1 counted as 60): 532.7 J/(mol K)
Rotational constants (GHz): 0.853, 0.295, 0.246

37
CC(C)(CN)[C@H]1CCCc2c(C(F)F)c[nH]c21 C13H20F2N2
C -0.5685 -2.2212 -0.3726
C -0.7304 -1.0997 -1.3972
C -2.1191 -1.2206 -2.0376
C 0.2538 -1.2967 -2.5720
N 1.6336 -1.6407 -2.1961
C -0.5900 0.3112 -0.7329
C -1.8728 0.7414 0.0055
C -1.6924 2.0035 0.8449
C -0.7243 1.7669 1.9983
C 0.5045 1.1132 1.4557
C 1.8208 1.0573 1.9979
C 2.2869 1.6042 3.2830
F 2.1004 2.9597 3.3522
F 1.5768 1.0892 4.3335
C 2.6122 0.3953 1.0875
N 1.8378 0.0593 0.0212
C 0.5479 0.4753 0.2359
H -1.3285 -2.1439 0.4044
H 0.4027 -2.1891 0.1187
H -0.6880 -3.1953 -0.8530
H -2.9115 -1.1771 -1.2949
H -2.2900 -0.4243 -2.7654
H -2.2062 -2.1751 -2.5572
H 0.2898 -0.3731 -3.1525
H -0.1690 -2.0672 -3.2242
H 1.6613 -2.5869 -1.8369
H 2.2148 -1.6365 -3.0244
H -0.4463 1.0205 -1.5596
H -2.2015 -0.0693 0.6634
H -2.6664 0.9070 -0.7211
H -2.6627 2.3273 1.2237
H -1.3085 2.8065 0.2098
H -1.1946 1.1323 2.7549
H -0.4702 2.7046 2.4926
H 3.3420 1.4094 3.4703
H 3.6583 0.1440 1.1266
H 2.0973 -0.5114 -0.7825

CC(C)(CN)c1cnc(Br)nn1, C7H11BrN4

Vibrational wavenumbers, cm⁻¹: 26, 46, 104, 152, 189, 212, 222, 250, 262, 300, 318, 344, 363, 393, 403, 465, 492, 580, 601, 645, 797, 811, 840, 894, 911, 960, 967, 984, 1039, 1053, 1070, 1092, 1128, 1157, 1201, 1225, 1246, 1306, 1344, 1361, 1390, 1401, 1407, 1428, 1492, 1499, 1505, 1512, 1526, 1533, 1585, 1666, 3024, 3034, 3037, 3083, 3106, 3110, 3128, 3134, 3210, 3513, 3597
Zero-point energy: 483 kJ/mol
Entropy at 298.15 K (vibrations below 60 cm^-1 counted as 60): 461.8 J/(mol K)
Rotational constants (GHz): 1.845, 0.294, 0.293

23
CC(C)(CN)c1cnc(Br)nn1 C7H11BrN4
C -1.7850 1.1578 0.1389
C -0.4395 0.6219 -0.3526
C 0.4935 1.7845 -0.6733
C -0.6769 -0.2157 -1.6209
N 0.5531 -0.8733 -2.0599
C 0.1488 -0.2899 0.7053
C 1.4277 -0.1420 1.2560
N 1.8831 -0.9754 2.1790
C 1.0319 -1.9390 2.5122
Br 1.5953 -3.1481 3.8347
N -0.1756 -2.1619 2.0143
N -0.6163 -1.3111 1.0888
H -1.6522 1.7906 1.0168
H -2.2490 1.7587 -0.6441
H -2.4553 0.3416 0.4000
H 0.0074 2.4399 -1.3960
H 1.4260 1.4335 -1.1115
H 0.7123 2.3778 0.2154
H -1.4934 -0.9155 -1.4253
H -1.0036 0.4660 -2.4074
H 0.5015 -1.0990 -3.0431
H 0.6734 -1.7516 -1.5727
H 2.0929 0.6504 0.9455